## Isomers (calculated, isolated molecules, 298.15 K)

### C12H13F2NO (±0.3 kcal/mol)

isomer	enthalpy above the lowest of these (kcal/mol)
C=C[C@@H](O/C=C\C(F)F)c1ccc(N)cc1	0.3
C=C[C@@H](O/C=C/C(F)F)c1ccc(N)cc1	0.0

### C7H11NO4 (±0.5 kcal/mol)

isomer	enthalpy above the lowest of these (kcal/mol)
CC(=O)O[C@@H]1C[C@@H](C(N)=O)CO1	6.2
O=[N+]([O-])O[C@@H]1C[C@@H](C2CC2)CO1	135.1
C=CCN[C@@H](CC(=O)O)C(=O)O	17.6
CC(=O)CN[C@@H](C(C)=O)C(=O)O	19.3
NC(=O)[C@@H]1CCC[C@H](C(=O)O)O1	0.0
CC(=O)ON[C@@H](C(=O)O)C1CC1	57.1
CC(=O)N[C@@H]1C[C@H](C(=O)O)CO1	3.2
CC(=O)N[C@@H]1CO[C@H](C(=O)O)C1	6.7
CC(=O)O[C@@H]1CO[C@H](C(N)=O)C1	7.4
C=C(C)N[C@@H](C(=O)O)C(=O)OC	21.3
COC(=O)[C@@H]1CO[C@H](C(N)=O)C1	12.7
CC(=O)[C@@H]1CCC[C@@H]([N+](=O)[O-])O1	86.7

### C10H13N (±0.2 kcal/mol)

isomer	enthalpy above the lowest of these (kcal/mol)
C/N=C\CCc1ccccc1	3.5
C/N=C/CCc1ccccc1	0.0

### C14H15Cl (±0.2 kcal/mol)

isomer	enthalpy above the lowest of these (kcal/mol)
C=CC[C@@H]1C[C@@H]1/C=C\c1ccc(Cl)cc1	1.5
C=CC[C@@H]1C[C@H]1/C=C\c1ccc(Cl)cc1	0.3
C=CC[C@@H]1C[C@@H]1/C=C/c1ccc(Cl)cc1	0.7
C=CC[C@@H]1C[C@H]1/C=C/c1ccc(Cl)cc1	0.0

### C10H15FNO2PS (±0.3 kcal/mol)

isomer	enthalpy above the lowest of these (kcal/mol)
CCO[C@@H](CO)[P@](C)c1c(S)ccnc1F	0.0
CCO[C@@H](CO)[P@@](C)c1c(S)ccnc1F	1.4

### C9H10ClNO (±0.2 kcal/mol)

isomer	enthalpy above the lowest of these (kcal/mol)
ClC[C@@H]1N[C@@H]1Oc1ccccc1	0.6
ClC[C@@H]1N[C@H]1Oc1ccccc1	0.0

### C7H15O2P (±0.5 kcal/mol)

isomer	enthalpy above the lowest of these (kcal/mol)
CC(C)OC(=O)CP(C)C	0.0
CP(C)C[C@@H](CO)CC=O	23.0
COC[C@@H](O)/C=C/P(C)C	42.3

### C12H11FO2 (±0.2 kcal/mol)

isomer	enthalpy above the lowest of these (kcal/mol)
C=C/C(O)=C\C(=O)Cc1ccc(F)cc1	11.2
C=C/C(O)=C/C(=O)Cc1ccc(F)cc1	0.0